Enthalpies of isomers of C6H10OS, computed (isolated molecules, 298.15 K, ±0.8 kJ/mol)

isomer: ΔH relative to the lowest isomer listed (kJ/mol)
- C=C[C@H]1C[C@H](S)CO1: 0.0
- C=C[C@H]1C[C@@H](S)CO1: 0.7